Reaction thermochemistry (computed, gas phase, 298.15 K, ±0.8 kcal/mol)

reaction	type	heat of reaction (kcal/mol)	ΔG (kcal/mol)
C=Cc1cccc2ccc(C(C)C)cc12 + hydrogen chloride (Cl) ⇌ CC(C)c1ccc2cccc(C(C)Cl)c2c1	addition of hydrogen chloride to the C=C bond	-14.4	-3.4